Heats of reaction (calculated, gas phase, 298.15 K, ±0.03 eV):

reaction: heat of reaction (eV) | Gibbs energy of reaction (eV)
FCC(F)F + C -> CC(F)F + CF: 0.033 | -0.015
FCC(F)F + ClCl -> FC(F)C(F)Cl + Cl: -1.168 | -1.140
[SiH3]c1ccc(S)s1 + O[N+](=O)[O-] -> O=[N+]([O-])c1cc([SiH3])sc1S + O: -1.238 | -1.149
CN(C)c1cnn[nH]1 + ClCl -> CN(C)c1[nH]nnc1Cl + Cl: -1.047 | -1.018
CN(C)c1cnn[nH]1 + O[N+](=O)[O-] -> CN(C)c1[nH]nnc1[N+](=O)[O-] + O: -1.035 | -0.958
CP(C)c1nnsn1 + ClCl -> CP(CCl)c1nnsn1 + Cl: -1.127 | -1.095
CC#CC(C)(O)C#N -> C=C(C#N)C#CC + O: 0.254 | -0.227
CC#CC(C)(O)C#N + ClCl -> CC#CC(O)(C#N)CCl + Cl: -1.104 | -1.074
NCC(CS)CCO -> NCC(CS)CC=O + [H][H]: 0.794 | 0.382
NCC(CS)CCO + ClCl -> NC(Cl)C(CS)CCO + Cl: -1.419 | -1.404